# Geometry, computed (gas phase, Å, at the energy minimum)

40
C12H17BFN3O3S2Si
C -0.365 0.905 -0.315
N -2.750 0.620 -0.635
C -1.649 1.373 -0.708
H 1.505 5.356 -2.563
H 1.063 5.969 -0.967
H -0.718 3.417 -1.259
C -1.318 -1.120 0.192
C -3.208 -4.280 0.939
H 3.928 4.914 0.980
H 2.673 6.275 -1.615
N -0.195 -3.122 1.027
O 1.145 2.965 -0.735
C -2.652 -2.976 0.605
F -1.431 -5.540 0.137
C -2.650 -5.469 0.716
H -0.192 -4.813 1.843
O 2.105 0.999 0.120
C 3.804 3.167 -1.816
S -1.981 2.979 -1.331
C 3.069 4.242 0.961
C -3.202 -6.807 1.034
C -2.571 -0.612 -0.188
H 4.680 3.814 -1.891
H -3.279 -7.407 0.127
H 4.115 2.219 -1.378
H -2.544 -7.332 1.727
B 1.017 1.683 -0.321
Si 2.488 3.963 -0.779
H 3.366 3.299 1.420
S -3.814 -1.785 0.026
H -4.203 -4.298 1.365
C 1.875 5.535 -1.552
H 2.282 4.687 1.571
N -0.229 -0.356 0.136
C -1.378 -2.481 0.651
H 3.444 2.975 -2.828
O -0.363 -3.931 2.185
H 0.494 -2.422 1.274
H -4.185 -6.713 1.485
H 1.826 0.107 0.362

Structure: C/C(F)=C/c1sc2nc(S)c(B(O)O[Si](C)(C)C)nc2c1NO

39
C13H15ClF4N2O2SSi
C 0.080 1.078 -0.253
C -0.491 0.683 0.969
H 2.926 -2.410 0.668
C 1.957 -1.225 -2.194
H 5.066 -0.889 -1.089
F 1.165 1.617 4.848
H 4.632 0.668 -1.797
S 1.776 1.555 -0.455
H -4.515 0.923 -2.039
C 4.486 0.022 -0.932
F -6.130 0.069 -1.215
N 1.185 1.480 2.582
O -0.166 -0.264 3.111
H 1.630 1.955 1.807
C 0.204 0.561 2.309
C -0.790 1.102 -1.366
C -1.838 0.331 1.006
H -3.385 -1.254 -2.478
C -2.585 0.405 -0.155
H 4.889 0.527 -0.054
Cl -0.199 1.576 -2.917
H 0.883 -1.377 -2.077
N -2.066 0.785 -1.329
O -4.598 -0.200 0.912
H -4.710 -2.100 -1.646
C -4.048 0.062 -0.130
C -4.446 -1.225 -2.238
H -5.016 -1.238 -3.163
F 2.575 0.276 3.950
H 2.417 -2.206 -2.335
C 1.926 1.429 3.783
H 2.118 -0.634 -3.094
H 1.364 -1.668 0.983
H 2.824 -0.993 1.714
F 2.839 2.400 3.735
C -4.777 0.035 -1.465
C 2.420 -1.452 0.812
H -2.294 0.007 1.930
Si 2.694 -0.408 -0.698

Structure: C[C@@H](F)C(=O)c1cc(C(=O)NC(F)(F)F)c(S[Si](C)(C)C)c(Cl)n1

38
C14H19F3O2
H -1.158 -1.168 -1.079
H -1.415 -2.182 1.144
C 0.437 -2.584 0.089
C -1.812 3.485 -2.613
C 0.848 1.072 -0.241
H 3.088 -0.389 0.422
C -0.112 1.902 -1.047
H -0.072 3.898 -3.800
C -2.310 2.805 -1.507
H -3.355 2.884 -1.249
H -2.088 0.214 0.340
H 2.662 -1.428 -0.955
O -1.708 -1.937 -0.893
H 0.393 -2.892 2.843
C 1.171 -2.136 2.926
H 1.413 2.492 -2.419
H 2.136 -2.597 2.718
H -0.104 -0.586 2.146
C -1.084 -2.606 0.189
H 0.704 -2.784 -0.950
O 0.387 -0.279 -0.280
H -1.435 -3.636 0.157
H 0.903 1.426 0.786
H 1.841 1.143 -0.688
C 2.571 -1.297 0.123
C 0.902 -0.977 1.994
H -2.474 4.093 -3.212
C 1.096 -1.263 0.496
C -1.473 2.022 -0.718
F 1.772 0.057 2.369
H 3.062 -2.137 0.612
C -0.469 3.378 -2.940
H 0.863 -3.389 0.688
H 1.179 -1.764 3.948
F -3.327 1.715 0.705
F -1.342 1.564 1.595
C 0.367 2.586 -2.160
C -2.059 1.294 0.463

Structure: C[C@@H](F)[C@@](C)(CCO)OCc1ccccc1C(F)F

38
C14H19F3O2
H -1.966 0.021 2.073
O -1.989 1.805 -0.749
C 2.890 2.416 -0.668
C -1.172 -2.566 -0.065
H -1.161 1.471 -0.388
F 2.373 1.078 -2.927
C 2.136 1.251 -0.586
C 1.796 0.500 -1.845
C 3.224 3.124 0.482
C -1.465 -1.105 0.300
H -1.234 -2.505 -2.214
C -2.984 0.864 -0.393
O -0.337 -0.256 0.044
H 1.383 -1.337 0.457
C -1.904 -1.019 1.758
H -3.296 1.004 0.646
H 3.217 2.766 -1.635
H -3.848 1.082 -1.020
H 1.688 1.161 2.766
H -3.434 -1.222 -0.534
H 0.614 -0.598 1.863
C 2.797 2.669 1.720
H -2.889 -1.472 1.870
F 2.294 -0.773 -1.774
H 3.815 4.025 0.405
C -0.548 -2.791 -1.420
H 0.370 -2.218 -1.525
F -0.306 -3.108 0.894
H -2.210 -0.651 -1.668
H -1.221 -1.547 2.417
H 0.728 0.422 -2.030
C 2.031 1.510 1.801
H -0.320 -3.848 -1.533
H -2.107 -3.123 0.028
C 0.854 -0.453 0.810
C -2.558 -0.578 -0.637
H 3.048 3.214 2.618
C 1.692 0.787 0.662

Structure: C[C@@H](F)[C@](C)(CCO)OCc1ccccc1C(F)F

36
C16H14ClF2NO2
C 1.102 -0.312 0.842
H 0.304 -3.640 -2.442
H 0.199 6.902 2.408
F 0.146 -1.777 -3.152
H -0.997 -4.566 -0.551
C 0.080 4.870 3.088
N 0.916 -2.901 -0.107
C 0.106 3.528 2.728
C 0.274 3.203 1.392
C 0.024 -0.688 0.039
H -2.136 -3.526 0.316
H 2.928 -0.976 1.780
O 2.172 1.429 2.064
F 2.825 -3.437 0.928
C 0.413 4.171 0.413
H 0.538 3.872 -0.617
H -2.203 -2.716 -3.931
H 0.492 6.277 0.033
C 0.384 5.510 0.786
C 1.909 -2.510 0.646
C 2.081 -1.236 1.165
H 0.006 2.746 3.466
H -1.865 -4.379 -3.416
H -0.846 -3.610 -4.632
H -2.572 -4.157 -1.275
Cl -2.412 -1.345 -1.571
C 0.219 5.861 2.121
C -0.028 -1.996 -0.413
C 1.257 1.074 1.375
C -0.483 -2.916 -2.662
O 0.239 1.869 0.978
H -0.047 5.139 4.127
C -1.417 -3.437 -3.723
H -0.739 0.023 -0.224
C -1.119 -2.562 -1.312
C -1.750 -3.788 -0.667

Structure: C[C@@H](F)[C@](C)(Cl)c1cc(C(=O)Oc2ccccc2)cc(F)n1

47
C13H24F3NO3S2Si
H -1.667 3.798 -3.125
H -3.081 -2.528 0.575
C 2.167 1.354 0.250
C -1.447 -2.956 1.915
O 4.561 0.327 -0.161
S 3.459 0.801 -0.920
C -0.846 -0.783 0.826
C 0.882 -2.045 2.253
H -0.178 -2.046 4.136
H -2.077 -3.909 0.096
O 2.788 0.005 -1.893
H -0.735 0.994 -4.287
H -3.231 1.435 -0.741
H 1.452 -1.380 4.218
F 2.774 2.254 1.074
O 1.196 2.013 -0.510
S 2.318 -1.236 1.466
H -1.890 -2.403 2.746
C 1.439 0.270 1.022
H -1.220 -0.208 1.676
H -0.091 3.928 -2.339
C -0.316 -2.147 1.290
H 3.180 2.620 -2.170
H -1.687 -0.932 0.149
H 0.147 -0.426 3.524
H 1.253 -3.057 2.415
H -3.472 1.378 -2.486
F -0.729 2.083 0.695
H -1.565 4.051 -1.380
C -2.817 1.056 -1.675
H 0.806 1.080 -3.424
F -0.901 -4.119 2.469
H 0.601 -0.561 -0.748
H 4.427 2.798 -1.040
H -3.215 -4.054 1.444
C -0.240 0.789 -3.337
H -2.844 -0.034 -1.647
C -2.520 -3.385 0.942
H 1.103 0.769 1.933
C -0.083 1.408 -0.353
N 3.926 2.173 -1.655
H -0.262 -0.289 -3.176
C -1.104 3.542 -2.226
C 0.242 -0.001 0.119
Si -1.091 1.702 -1.957
C 0.553 -1.433 3.610
H 0.032 -2.696 0.409

Structure: C[C@@H]1S[C@@H]2[C@@H](C[C@@H]1[C@@H](C)F)[C@](F)([Si](C)(C)C)O[C@]2(F)S(N)(=O)=O